**Computed reaction energies (isolated molecules, 298.15 K, from a machine-learned potential, ±0.03 eV)**

reaction,type,reaction enthalpy (eV),Gibbs energy of reaction (eV)
CS(=O)(=O)N1CCN(c2ccccc2)CC1 + ClCl -> CS(=O)(=O)N1CCN(c2ccccc2)CC1Cl + Cl,chlorination of a saturated carbon,-1.416,-1.382
CS(=O)(=O)N1CCN(c2ccccc2)CC1 + O[N+](=O)[O-] -> CS(=O)(=O)N1CCN(c2ccccc2[N+](=O)[O-])CC1 + O,nitration of the aromatic ring with nitric acid,-1.133,-1.060
CS(=O)(=O)N1CCNCC1 + ClCl -> O=S(=O)(CCl)N1CCNCC1 + Cl,chlorination of a saturated carbon,-0.971,-0.949
CS(=O)(=O)N1CCNCC1 + ClCl -> CS(=O)(=O)N1CCNC(Cl)C1 + Cl,chlorination of a saturated carbon,-1.340,-1.320
CSN1CCN(C(F)(F)F)CC1 + ClCl -> CSN1CCN(C(F)(F)F)CC1Cl + Cl,chlorination of a saturated carbon,-1.412,-1.382
CSN1CCN(C(F)(F)F)CC1 + ClCl -> FC(F)(F)N1CCN(SCCl)CC1 + Cl,chlorination of a saturated carbon,-1.174,-1.137
CSN1CCN(C(N)=O)CC1 + ClCl -> CSN1CCN(C(N)=O)C(Cl)C1 + Cl,chlorination of a saturated carbon,-1.402,-1.388
CSN1CCN(C(N)=O)CC1 + O -> CSN1CCN(C(=O)O)CC1 + N,hydrolysis of the C(=O)-N bond,-0.075,-0.082
CSN1CCN(C)CC1 + ClCl -> CN1CCN(SCCl)CC1 + Cl,chlorination of a saturated carbon,-1.240,-1.199
CSN1CCN(C)CC1 + ClCl -> CSN1CCN(C)C(Cl)C1 + Cl,chlorination of a saturated carbon,-1.335,-1.312
CSN1CCN(C=O)CC1 + ClCl -> CSN1CCN(C=O)C(Cl)C1 + Cl,chlorination of a saturated carbon,-1.324,-1.302
CSN1CCN(C=O)CC1 + ClCl -> O=CN1CCN(SCCl)CC1 + Cl,chlorination of a saturated carbon,-1.166,-1.135
CSN1CCN(CO)CC1 + ClCl -> OCN1CCN(SCCl)CC1 + Cl,chlorination of a saturated carbon,-1.181,-1.151
CSN1CCN(CO)CC1 -> CSN1CCN(C=O)CC1 + [H][H],loss of hydrogen from the alcohol,0.078,-0.297
CSN1CCN(N(C)C)CC1 + ClCl -> CSN1CCN(N(C)C)CC1Cl + Cl,chlorination of a saturated carbon,-1.452,-1.427
CSN1CCN(N(C)C)CC1 + ClCl -> CSN1CCN(N(C)CCl)CC1 + Cl,chlorination of a saturated carbon,-1.479,-1.456